Conformers (calculated, isolated molecules, atoms numbered as in the SMILES, hydrogens last, ±0.004 eV)

**C[C@H](O[C@H]1Cc2c(/N=C/c3cccs3)ccnc2[C@H]1C)C(=O)O**

conformer	shape	relative energy (eV)
1	C1-C2-O3-C4 138°; C2-O3-C4-C5 62°; C6-C7-N8-C9 65°; N8-C9-C10-C11 175°; C1-C2-C21-O22 -78°; hydrogen bond O23-H···O3 1.94 Å	0.000
2	C1-C2-O3-C4 155°; C2-O3-C4-C5 65°; C6-C7-N8-C9 -136°; N8-C9-C10-C11 -179°; C1-C2-C21-O22 -91°	0.140
3	C1-C2-O3-C4 159°; C2-O3-C4-C5 73°; C6-C7-N8-C9 136°; N8-C9-C10-C11 178°; C1-C2-C21-O22 -98°	0.163
4	C1-C2-O3-C4 159°; C2-O3-C4-C5 168°; C6-C7-N8-C9 136°; N8-C9-C10-C11 -2°; C1-C2-C21-O22 -79°; hydrogen bond O23-H···O3 1.99 Å	0.170
5	C1-C2-O3-C4 149°; C2-O3-C4-C5 72°; C6-C7-N8-C9 66°; N8-C9-C10-C11 -2°; C1-C2-C21-O22 83°	0.175

**C[C@H](O[C@H]1Cc2c(/N=C\c3cccs3)ccnc2[C@H]1C)C(=O)O**

conformer	shape	relative energy (eV)
1	C1-C2-O3-C4 63°; C2-O3-C4-C5 66°; C6-C7-N8-C9 78°; N8-C9-C10-C11 -171°; C1-C2-C21-O22 -53°; hydrogen bond O23-H···O3 1.85 Å	0.000
2	C1-C2-O3-C4 159°; C2-O3-C4-C5 166°; C6-C7-N8-C9 -82°; N8-C9-C10-C11 178°; C1-C2-C21-O22 -79°; hydrogen bond O23-H···O3 1.98 Å	0.099
3	C1-C2-O3-C4 93°; C2-O3-C4-C5 80°; C6-C7-N8-C9 -83°; N8-C9-C10-C11 179°; C1-C2-C21-O22 -51°; hydrogen bond O23-H···O3 1.89 Å	0.107
4	C1-C2-O3-C4 72°; C2-O3-C4-C5 142°; C6-C7-N8-C9 -82°; N8-C9-C10-C11 179°; C1-C2-C21-O22 -52°; hydrogen bond O23-H···O3 1.87 Å	0.147
5	C1-C2-O3-C4 160°; C2-O3-C4-C5 72°; C6-C7-N8-C9 -81°; N8-C9-C10-C11 179°; C1-C2-C21-O22 -100°	0.157

**C[C@H](O[C@@H]1Cc2c(/N=C\c3cccs3)ccnc2[C@H]1C)C(=O)O**

conformer	shape	relative energy (eV)
1	C1-C2-O3-C4 168°; C2-O3-C4-C5 -74°; C6-C7-N8-C9 -83°; N8-C9-C10-C11 179°; C1-C2-C21-O22 104°	0.000
2	C1-C2-O3-C4 165°; C2-O3-C4-C5 -83°; C6-C7-N8-C9 -83°; N8-C9-C10-C11 -3°; C1-C2-C21-O22 113°	0.025
3	C1-C2-O3-C4 157°; C2-O3-C4-C5 -72°; C6-C7-N8-C9 -79°; N8-C9-C10-C11 -8°; C1-C2-C21-O22 -77°; hydrogen bond O23-H···O3 1.98 Å	0.053
4	C1-C2-O3-C4 158°; C2-O3-C4-C5 -72°; C6-C7-N8-C9 -75°; N8-C9-C10-C11 -13°; C1-C2-C21-O22 -78°; hydrogen bond O23-H···O3 1.99 Å	0.053
5	C1-C2-O3-C4 79°; C2-O3-C4-C5 -89°; C6-C7-N8-C9 -77°; N8-C9-C10-C11 -11°; C1-C2-C21-O22 -50°; hydrogen bond O23-H···O3 1.87 Å	0.074

**C[C@H](O[C@H]1SCC(C(F)(F)F)(C(F)(F)F)C[C@H]1CCO)N(C)C**

conformer	shape	relative energy (eV)
1	C1-C2-O3-C4 173°; C2-O3-C4-S5 115°; C6-C7-C8-F9 -68°; C6-C7-C12-F13 161°; C16-C17-C18-C19 -167°; O3 on C4 axial; C8 on C7 equatorial; C12 on C7 axial; C18 on C17 equatorial	0.000
2	C1-C2-O3-C4 82°; C2-O3-C4-S5 67°; C6-C7-C8-F9 -66°; C6-C7-C12-F13 48°; C16-C17-C18-C19 -78°	0.025
3	C1-C2-O3-C4 -46°; C2-O3-C4-S5 96°; C6-C7-C8-F9 56°; C6-C7-C12-F13 49°; C16-C17-C18-C19 -167°; hydrogen bond O20-H···N21 1.90 Å	0.028
4	C1-C2-O3-C4 80°; C2-O3-C4-S5 74°; C6-C7-C8-F9 -64°; C6-C7-C12-F13 47°; C16-C17-C18-C19 -69°; O3 on C4 axial; C8 on C7 equatorial; C12 on C7 axial; C18 on C17 equatorial	0.049
5	C1-C2-O3-C4 79°; C2-O3-C4-S5 76°; C6-C7-C8-F9 173°; C6-C7-C12-F13 167°; C16-C17-C18-C19 48°; O3 on C4 axial; C8 on C7 equatorial; C12 on C7 axial; C18 on C17 equatorial	0.110